## Geometry of CC(C)C/N=C/C[N+](=O)[O-], C6H12N2O2 (computed, isolated molecules, Å, at the energy minimum)

22
C6H12N2O2
C -0.01 1.43 -2.77
C -0.43 0.48 -1.66
C 0.42 -0.79 -1.67
C -0.33 1.19 -0.31
N -0.83 0.34 0.76
C -0.04 0.08 1.71
C -0.50 -0.78 2.85
N 0.48 -1.88 3.07
O 0.08 -3.03 2.97
O 1.63 -1.55 3.33
H 1.03 1.73 -2.64
H -0.10 0.95 -3.74
H -0.63 2.33 -2.77
H -1.47 0.20 -1.80
H 0.37 -1.27 -2.65
H 1.47 -0.54 -1.48
H 0.09 -1.50 -0.92
H 0.71 1.50 -0.13
H -0.96 2.08 -0.33
H 0.99 0.46 1.76
H -0.51 -0.22 3.78
H -1.46 -1.22 2.63

Rotational constants (GHz): 2.977, 0.530, 0.499